Vibrations of N#CCC(=O)OC[N+](=O)[O-], C4H4N2O4, computed (isolated molecules, harmonic):

Vibrational wavenumbers, cm⁻¹: 27, 54, 68, 104, 130, 296, 333, 346, 357, 477, 519, 573, 600, 695, 782, 847, 920, 956, 979, 1112, 1149, 1211, 1278, 1305, 1335, 1384, 1412, 1458, 1477, 1644, 1841, 2310, 3074, 3128, 3149, 3212
Zero-point energy: 2.513 eV
Entropy at 298.15 K (vibrations below 60 cm^-1 counted as 60): 412.5 J/(mol K)
Rotational constants (GHz): 3.299, 0.719, 0.677